A distorted molecule: calculated positions (Å) and forces (eV/Å, ±0.009); atoms in the order of the SMILES, hydrogens last

C#CC(=O)C(=O)CN

Energy above the relaxed shape: 4.292 eV

atom x y z Fx Fy Fz
C1 1.414 1.581 -2.870 2.997 7.370 -8.847
C2 1.094 0.950 -2.003 -4.835 -8.408 9.791
C3 0.645 -0.133 -1.037 7.055 -2.715 -2.598
O4 1.441 -1.137 -0.902 -2.145 2.492 -1.049
C5 -0.259 -0.017 0.008 -3.755 9.696 -0.121
O6 -0.938 1.108 -0.016 1.709 -3.850 -0.032
C7 -0.253 -0.826 1.122 -4.623 -4.248 3.377
N8 -1.347 -0.493 2.166 -1.152 -11.851 -9.061
H9 1.581 2.338 -3.618 0.181 -0.608 0.302
H10 -0.596 -1.792 0.529 0.950 0.752 1.930
H11 0.409 -1.000 1.939 2.341 -0.352 -1.119
H12 -2.212 -0.629 1.761 -2.024 0.891 -0.122
H13 -1.069 0.139 2.636 3.301 10.830 7.548

Bond to hydrogen, length, relaxed length, force on H away from its neighbour:
C1–H9 1.077 1.062 -0.609
C7–H10 1.184 1.092 -1.855
C7–H11 1.066 1.091 0.654
N8–H12 0.965 1.012 1.740
N8–H13 0.835 1.011 13.541